## Torsional energies of C[C@@H]1CN1c1ccc([N+](=O)[O-])cc1 (computed, isolated molecules, the rest relaxed at each angle, atoms numbered as in the SMILES, hydrogens last, machine-learned potential, ±0.004 eV)

C3-N4-C5-C6 angle (degrees)	energy (eV)
0	0.146
15	0.165
30	0.166
45	0.173
60	0.176
75	0.150
90	0.096
105	0.039
120	0.004
135	0.000
150	0.029
165	0.085
180	0.144
195	0.165
210	0.166
225	0.172
240	0.176
255	0.145
270	0.083
285	0.027
300	0.000
315	0.004
330	0.040
345	0.095